**Computed vibrations of C#C[C@@H](/N=N/c1ccc[nH]1)O[C@@]1(F)CCCCN1, C12H15FN4O (isolated molecules, harmonic)**

Harmonic vibrations (cm^-1): 31, 32, 41, 70, 92, 115, 128, 162, 178, 214, 250, 274, 314, 351, 369, 389, 402, 432, 463, 508, 528, 540, 565, 577, 625, 633, 659, 674, 681, 694, 746, 754, 765, 789, 835, 845, 871, 892, 894, 906, 955, 963, 989, 1009, 1031, 1046, 1071, 1083, 1099, 1109, 1138, 1141, 1154, 1182, 1194, 1215, 1283, 1290, 1300, 1319, 1337, 1341, 1376, 1383, 1391, 1397, 1427, 1431, 1462, 1479, 1490, 1502, 1504, 1510, 1512, 1523, 1591, 2186, 3001, 3042, 3047, 3063, 3072, 3092, 3098, 3101, 3123, 3256, 3266, 3278, 3464, 3552, 3663
Zero-point energy: 7.242 eV
Entropy at 298.15 K (vibrations below 60 cm^-1 counted as 60): 540.0 J/(mol K)
Rotational constants (GHz): 0.628, 0.248, 0.196